Calculated positions (Å), a relaxed molecule. Atoms in no particular order

O1: at (0.678, 0.806, 0.376)
H2: at (-1.317, 0.974, -1.200)
C3: at (-0.154, -0.318, 0.024)
C4: at (1.938, 0.476, 0.715)
H5: at (-3.435, -0.369, -1.052)
H6: at (0.343, -0.844, -0.794)
C7: at (-2.472, -0.816, -0.811)
O8: at (2.332, -0.665, 0.750)
H9: at (-2.622, -1.522, 0.003)
C10: at (-1.481, 0.267, -0.389)
H11: at (2.303, 2.193, 1.900)
C12: at (-2.005, -1.556, -1.985)
H13: at (2.745, 2.379, 0.210)
O14: at (-0.356, -1.157, 1.107)
H15: at (-1.888, 0.809, 0.463)
N16: at (-1.603, -2.120, -2.910)
C17: at (2.751, 1.686, 1.049)
H18: at (3.766, 1.386, 1.285)
H19: at (0.480, -1.611, 1.261)

Bonds of each atom but hydrogen, with their lengths:
O1: C3 1.442, C4 1.346
C3: O1 1.442, H6 1.092, C10 1.508, O14 1.385
C4: O1 1.346, O8 1.208, C17 1.496
C7: H5 1.089, H9 1.088, C10 1.527, C12 1.464
O8: C4 1.208
C10: H2 1.088, C3 1.508, C7 1.527, H15 1.089
C12: C7 1.464, N16 1.156
O14: C3 1.385, H19 0.964
N16: C12 1.156
C17: C4 1.496, H11 1.087, H13 1.088, H18 1.084

Double bond: C4=O8
Triple bond: C12#N16

SMILES: CC(=O)O[C@@H](O)CCC#N

Atoms in the order of the SMILES: C17, C4, O8, O1, C3, O14, C10, C7, C12, N16